**Bond lengths and angles, computed (isolated molecules, atoms numbered as in the SMILES, hydrogens last)**

OB(O)[C@H]1CC[C@@H]2CCCS[C@@H]2C1

bond,length (Å)
O1-B2,1.368
B2-O3,1.362
B2-C4,1.579
C4-C5,1.530
C5-C6,1.523
C6-C7,1.527
C7-C8,1.542
C8-C9,1.523
C9-C10,1.529
C10-S11,1.828
S11-C12,1.818
C12-C13,1.527
C13-C4,1.533
C12-C7,1.533

angle,value (degrees)
O1-B2-O3,117.3
O1-B2-C4,124.0
O3-B2-C4,118.7
B2-C4-C5,114.4
B2-C4-C13,111.1
C5-C4-C13,109.2
C4-C5-C6,110.9
C5-C6-C7,113.1
C6-C7-C8,109.8
C6-C7-C12,111.9
C8-C7-C12,112.0
C7-C8-C9,113.3
C8-C9-C10,111.9
C9-C10-S11,113.2

O=C(Cc1ccc(CCCC2CC2)cc1)c1ccccc1

bond,length (Å)
O1=C2,1.215
C2-C3,1.520
C3-C4,1.509
C4:C5,1.391
C5:C6,1.392
C6:C7,1.392
C7-C8,1.504
C8-C9,1.533
C9-C10,1.524
C10-C11,1.505
C11-C12,1.501
C12-C13,1.506
C7:C14,1.396
C14:C15,1.387
C2-C16,1.496
C16:C17,1.396
C17:C18,1.390
C18:C19,1.390
C19:C20,1.393
C20:C21,1.387
C15:C4,1.396
C21:C16,1.396
C13-C11,1.503

angle,value (degrees)
O1-C2-C3,120.4
O1-C2-C16,120.6
C3-C2-C16,118.9
C2-C3-C4,111.2
C3-C4-C5,121.4
C3-C4-C15,120.2
C5-C4-C15,118.4
C4-C5-C6,120.8
C5-C6-C7,120.9
C6-C7-C8,121.6
C6-C7-C14,118.1
C8-C7-C14,120.1
C7-C8-C9,111.1
C8-C9-C10,113.3